**Calculated conformers of C=C[C@@]1(Cl)C[C@@H]2C[C@@H]([N+](=O)[O-])[C@]2(C(=O)Oc2ccccn2)C1 (isolated molecules, atoms numbered as in the SMILES, hydrogens last, from a machine-learned potential, ±0.1 kcal/mol)**

| conformer | shape | relative energy (kcal/mol) |
| --- | --- | --- |
| 1 | C1-C2-C3-Cl4 0°; C7-C8-N9-O10 -132°; C8-C12-C13-O14 126°; C12-C13-O15-C16 -180°; C13-O15-C16-C17 -88° | 0.00 |
| 2 | C1-C2-C3-Cl4 116°; C7-C8-N9-O10 48°; C8-C12-C13-O14 126°; C12-C13-O15-C16 179°; C13-O15-C16-C17 -86° | 0.34 |
| 3 | C1-C2-C3-Cl4 117°; C7-C8-N9-O10 156°; C8-C12-C13-O14 61°; C12-C13-O15-C16 176°; C13-O15-C16-C17 -64° | 0.95 |
| 4 | C1-C2-C3-Cl4 -118°; C7-C8-N9-O10 152°; C8-C12-C13-O14 -138°; C12-C13-O15-C16 -178°; C13-O15-C16-C17 79° | 1.23 |